Tautomeric equilibria (calculated, isolated molecules, 298.15 K, ±3 kJ/mol)

tautomer A: tautomer B, ΔH (A to B) (kJ/mol), ΔG (A to B) (kJ/mol)
- COC(=O)C1CCC(=O)C(CO)C1: COC(=O)C1CC=C(O)C(CO)C1, 45.0, 45.2
- COC(=O)C1CCC(=O)C(CO)C1: COC(O)=C1CC=C(O)C(CO)C1, 162.0, 158.5
- COC(=O)C1CCC(=O)C(CO)C1: COC(=O)C1CCC(O)=C(CO)C1, 36.8, 36.5
- COC(=O)C1CCC(=O)C(CO)C1: COC(O)=C1CCC(O)=C(CO)C1, 154.8, 150.6
- COC(=O)C1CCC(=O)C(Cc2ccccc2)C1: COC(O)=C1CCC(=O)C(Cc2ccccc2)C1, 114.4, 112.3
- COC(=O)C1CCC(=O)C(Cc2ccccc2)C1: COC(O)=C1CC=C(O)C(Cc2ccccc2)C1, 159.3, 155.9
- COC(=O)C1CCC(=O)C(Cc2ccccc2)C1: COC(O)=C1CCC(O)=C(Cc2ccccc2)C1, 150.6, 148.0
- COC(=O)C1CCC(=O)C(Cc2ccccc2)C1: COC(=O)C1CCC(O)=C(Cc2ccccc2)C1, 35.9, 37.1